Enthalpies of isomers, computed (gas phase, 298.15 K)

**C12H21F4NO4S (±0.3 kcal/mol)**

{"isomer": "C[C@](CF)([C@H]1CC[C@H](S(C)(=O)=O)CN1)[C@H](CO)OC(F)(F)F", "enthalpy_above_the_lowest_of_these_kcal_per_mol": 0.0}
{"isomer": "C[C@](CF)([C@H]1CC[C@H](S(C)(=O)=O)CN1)[C@@H](CO)OC(F)(F)F", "enthalpy_above_the_lowest_of_these_kcal_per_mol": 4.4}
{"isomer": "C[C@](CF)([C@H]1CC[C@@H](S(C)(=O)=O)CN1)[C@@H](CO)OC(F)(F)F", "enthalpy_above_the_lowest_of_these_kcal_per_mol": 6.7}

**C13H17NO (±0.2 kcal/mol)**

{"isomer": "C=C[C@H](CN)OC/C=C/c1ccccc1", "enthalpy_above_the_lowest_of_these_kcal_per_mol": 0.0}
{"isomer": "C=C[C@H](CN)OC/C=C\\c1ccccc1", "enthalpy_above_the_lowest_of_these_kcal_per_mol": 0.5}

**C9H9ClFN (±0.5 kcal/mol)**

{"isomer": "N=C(CF)Cc1ccc(Cl)cc1", "enthalpy_above_the_lowest_of_these_kcal_per_mol": 0.0}
{"isomer": "C/N=C(\\CCl)c1ccc(F)cc1", "enthalpy_above_the_lowest_of_these_kcal_per_mol": 5.7}
{"isomer": "C/N=C(/CF)c1ccc(Cl)cc1", "enthalpy_above_the_lowest_of_these_kcal_per_mol": 8.7}

**C8H17NO (±0.5 kcal/mol)**

{"isomer": "C=C(C)C[C@](N)(O)C(C)C", "enthalpy_above_the_lowest_of_these_kcal_per_mol": 0.0}
{"isomer": "CCO[C@H]1CC[C@@H](CN)C1", "enthalpy_above_the_lowest_of_these_kcal_per_mol": 5.2}
{"isomer": "CC(=O)CC(C)(C)N(C)C", "enthalpy_above_the_lowest_of_these_kcal_per_mol": 6.2}
{"isomer": "CC(C)(C)[C@H]1C[N@]1CCO", "enthalpy_above_the_lowest_of_these_kcal_per_mol": 21.4}
{"isomer": "CC(C)C1CCN(O)CC1", "enthalpy_above_the_lowest_of_these_kcal_per_mol": 25.3}
{"isomer": "CC(C)[C@H]1CCCONC1", "enthalpy_above_the_lowest_of_these_kcal_per_mol": 36.1}

**C12H13N3O2 (±0.7 kcal/mol)**

{"isomer": "C[C@]1(C#N)CN[C@@H](OC(=O)c2cccnc2)C1", "enthalpy_above_the_lowest_of_these_kcal_per_mol": 0.0}
{"isomer": "CNc1cnc2ccc(C(C)=O)c(CO)c2n1", "enthalpy_above_the_lowest_of_these_kcal_per_mol": 0.8}
{"isomer": "C[C@H](COC(=O)c1cccnc1)n1ccnc1", "enthalpy_above_the_lowest_of_these_kcal_per_mol": 1.6}
{"isomer": "CC(=O)N[C@H](Oc1cn[nH]c1)c1ccccc1", "enthalpy_above_the_lowest_of_these_kcal_per_mol": 12.1}
{"isomer": "CN(c1cc2cnccc2cn1)C1OCCO1", "enthalpy_above_the_lowest_of_these_kcal_per_mol": 19.0}
{"isomer": "CN(c1ccccc1C=O)c1c[nH]cc1NO", "enthalpy_above_the_lowest_of_these_kcal_per_mol": 59.8}

**C15H27FN6 (±0.3 kcal/mol)**

{"isomer": "C#CN1C[C@H]2C[C@H](C(C)(C)CF)CN[C@]2(NN)[C@@H]2NCN[C@@H]21", "enthalpy_above_the_lowest_of_these_kcal_per_mol": 0.0}
{"isomer": "C#CN1C[C@H]2C[C@H](C(C)(C)CF)CN[C@@]2(NN)[C@@H]2NCN[C@H]21", "enthalpy_above_the_lowest_of_these_kcal_per_mol": 3.4}
{"isomer": "C#CN1C[C@H]2C[C@H](C(C)(C)CF)CN[C@]2(NN)[C@H]2NCN[C@@H]21", "enthalpy_above_the_lowest_of_these_kcal_per_mol": 4.9}
{"isomer": "C#CN1C[C@H]2C[C@H](C(C)(C)CF)CN[C@]2(NN)[C@@H]2NCN[C@H]21", "enthalpy_above_the_lowest_of_these_kcal_per_mol": 12.5}

**C16H25F3N2O3 (±0.3 kcal/mol)**

{"isomer": "CN(C)c1cc(C(F)(F)F)cnc1C(C)(C)[C@H](O)C[C@@](C)(O)CO", "enthalpy_above_the_lowest_of_these_kcal_per_mol": 0.0}
{"isomer": "CN(C)c1cc(C(F)(F)F)cnc1C(C)(C)[C@H](O)C[C@](C)(O)CO", "enthalpy_above_the_lowest_of_these_kcal_per_mol": 1.7}

**C12H20F3NOSi (±0.3 kcal/mol)**

{"isomer": "C#C[C@H](O)[Si@](C)(CC(F)(F)F)[C@H]1CCCN[C@@H]1C", "enthalpy_above_the_lowest_of_these_kcal_per_mol": 0.0}
{"isomer": "C#C[C@H](O)[Si@](C)(CC(F)(F)F)[C@@H]1CCCN[C@@H]1C", "enthalpy_above_the_lowest_of_these_kcal_per_mol": 0.4}
{"isomer": "C#C[C@H](O)[Si@](C)(CC(F)(F)F)[C@@H]1CCCN[C@H]1C", "enthalpy_above_the_lowest_of_these_kcal_per_mol": 3.1}
{"isomer": "C#C[C@H](O)[Si@](C)(CC(F)(F)F)[C@H]1CCCN[C@H]1C", "enthalpy_above_the_lowest_of_these_kcal_per_mol": 4.8}